Conformers, computed (isolated molecules, atoms numbered as in the SMILES, hydrogens last, from a machine-learned potential, ±0.1 kcal/mol)

C[Si](C)(C)[C@@H]1CCC[C@H](C(=O)Nc2ccncn2)NC1

conformer	shape	energy above the lowest (kcal/mol)
1	C1-Si2-C5-C6 174°; C8-C9-C10-O11 47°; C9-C10-N12-C13 -179°; C10-N12-C13-C14 -1°; hydrogen bond N12-H···N19 2.08 Å	0.00
2	C1-Si2-C5-C6 51°; C8-C9-C10-O11 44°; C9-C10-N12-C13 -177°; C10-N12-C13-C14 -1°; hydrogen bond N12-H···N19 2.08 Å	0.02
3	C1-Si2-C5-C6 -165°; C8-C9-C10-O11 54°; C9-C10-N12-C13 179°; C10-N12-C13-C14 1°; hydrogen bond N12-H···N19 2.05 Å	3.55
4	C1-Si2-C5-C6 -174°; C8-C9-C10-O11 31°; C9-C10-N12-C13 -175°; C10-N12-C13-C14 0°; hydrogen bond N12-H···N19 2.10 Å	4.07
5	C1-Si2-C5-C6 -168°; C8-C9-C10-O11 -137°; C9-C10-N12-C13 177°; C10-N12-C13-C14 -1°	5.27

C=C(CCO)CO/C=C/P(C)C

conformer	shape	energy above the lowest (kcal/mol)
1	C1-C2-C3-C4 -128°; C2-C3-C4-O5 58°; C3-C4-O5-H19 -72°; C1-C2-C6-O7 102°; C2-C6-O7-C8 179°	0.00
2	C1-C2-C3-C4 110°; C2-C3-C4-O5 74°; C3-C4-O5-H19 -68°; C1-C2-C6-O7 -104°; C2-C6-O7-C8 178°	0.54
3	C1-C2-C3-C4 107°; C2-C3-C4-O5 -60°; C3-C4-O5-H19 79°; C1-C2-C6-O7 -112°; C2-C6-O7-C8 67°	0.92
4	C1-C2-C3-C4 -124°; C2-C3-C4-O5 -85°; C3-C4-O5-H19 32°; C1-C2-C6-O7 -144°; C2-C6-O7-C8 71°	1.42
5	C1-C2-C3-C4 87°; C2-C3-C4-O5 -177°; C3-C4-O5-H19 -69°; C1-C2-C6-O7 -136°; C2-C6-O7-C8 78°	2.36

Nc1cc(S[C@@H]2CC[C@@H]3SCCCC[C@H]3N2)n[nH]1

conformer	shape	energy above the lowest (kcal/mol)
1	H19-N1-C2-C3 123°; C3-C4-S5-C6 176°; C4-S5-C6-C7 -173°; S5 on C6 axial; S10 on C9 equatorial; C14 on C15 equatorial; hydrogen bond N16-H···N17 2.23 Å	0.00
2	H19-N1-C2-C3 -124°; C3-C4-S5-C6 174°; C4-S5-C6-C7 -171°; S5 on C6 axial; S10 on C9 equatorial; C14 on C15 equatorial; hydrogen bond N16-H···N17 2.24 Å	0.48
3	H19-N1-C2-C3 119°; C3-C4-S5-C6 173°; C4-S5-C6-C7 -76°; S5 on C6 axial; S10 on C9 equatorial; C14 on C15 equatorial	2.64
4	H19-N1-C2-C3 -121°; C3-C4-S5-C6 -178°; C4-S5-C6-C7 -80°; S5 on C6 axial; S10 on C9 equatorial; C14 on C15 equatorial	3.07
5	H19-N1-C2-C3 2°; C3-C4-S5-C6 -169°; C4-S5-C6-C7 -85°; S5 on C6 axial; S10 on C9 equatorial; C14 on C15 equatorial	3.10

FC(F)(F)Oc1ccc(CCl)[nH]1

conformer	shape	energy above the lowest (kcal/mol)
1	F1-C2-O5-C6 64°; C2-O5-C6-C7 -82°; C8-C9-C10-Cl11 -123°	0.00
2	F1-C2-O5-C6 -180°; C2-O5-C6-C7 1°; C8-C9-C10-Cl11 124°	0.85

17
FC(F)(F)Oc1ccc(CCl)[nH]1 conformer 1, 0.00 kcal/mol
F 1.2790 -2.9699 -1.0661
C 1.7590 -2.3618 0.0123
F 0.9307 -2.6246 1.0212
F 2.9432 -2.8666 0.2926
O 1.9212 -1.0289 -0.1781
C 0.7648 -0.3195 -0.4025
C 0.0322 -0.1329 -1.5397
C -1.0129 0.7659 -1.1828
C -0.8696 1.0796 0.1467
C -1.6946 1.9397 1.0170
Cl -0.7282 3.2630 1.7661
N 0.2219 0.3963 0.6214
H 0.2226 -0.5832 -2.4965
H -1.7883 1.1380 -1.8297
H -2.4819 2.4072 0.4362
H -2.1326 1.3970 1.8501
H 0.6334 0.5004 1.5317

17
FC(F)(F)Oc1ccc(CCl)[nH]1 conformer 2, 0.85 kcal/mol
F 1.7769 3.7373 0.5490
C 1.1289 2.6763 0.9860
F -0.0413 3.0654 1.4822
F 1.8237 2.1313 1.9799
O 0.9890 1.8355 -0.0627
C 0.3346 0.6487 0.1591
C -0.2666 0.0752 1.2433
C -0.7881 -1.1682 0.7729
C -0.4743 -1.2925 -0.5545
C -0.7373 -2.3909 -1.5019
Cl -1.6501 -1.8283 -2.9524
N 0.2331 -0.1679 -0.9205
H -0.3312 0.4799 2.2356
H -1.3241 -1.8952 1.3579
H -1.3387 -3.1555 -1.0230
H 0.1721 -2.8374 -1.8943
H 0.4935 0.0864 -1.8566

C[C@@H]1CC[C@H](c2ccccc2)C[C@@H]1C1CC1

conformer	shape	energy above the lowest (kcal/mol)
1	C4-C5-C6-C7 118°; C12-C13-C14-C15 85°; C1 on C2 axial; C6 on C5 equatorial; C14 on C13 equatorial	0.00
2	C4-C5-C6-C7 -107°; C12-C13-C14-C15 87°; C1 on C2 axial; C6 on C5 equatorial; C14 on C13 equatorial	0.65
3	C4-C5-C6-C7 117°; C12-C13-C14-C15 46°; C1 on C2 axial; C6 on C5 equatorial; C14 on C13 equatorial	1.59
4	C4-C5-C6-C7 -62°; C12-C13-C14-C15 -69°; C1 on C2 axial; C6 on C5 equatorial; C14 on C13 equatorial	3.78

CC(=O)NCC(=O)NC(C)=O

conformer	shape	energy above the lowest (kcal/mol)
1	C1-C2-N4-C5 178°; C2-N4-C5-C6 86°; N4-C5-C6-O7 115°; C5-C6-N8-C9 177°; C6-N8-C9-C10 1°; hydrogen bond N8-H···O3 2.01 Å	0.00
2	C1-C2-N4-C5 180°; C2-N4-C5-C6 179°; N4-C5-C6-O7 1°; C5-C6-N8-C9 -179°; C6-N8-C9-C10 1°	0.85
3	C1-C2-N4-C5 179°; C2-N4-C5-C6 -180°; N4-C5-C6-O7 0°; C5-C6-N8-C9 0°; C6-N8-C9-C10 180°	1.23
4	C1-C2-N4-C5 -167°; C2-N4-C5-C6 77°; N4-C5-C6-O7 7°; C5-C6-N8-C9 -4°; C6-N8-C9-C10 177°	1.79
5	C1-C2-N4-C5 -169°; C2-N4-C5-C6 76°; N4-C5-C6-O7 8°; C5-C6-N8-C9 -5°; C6-N8-C9-C10 177°	1.81